Distorted molecules: calculated positions (Å), displacements from the relaxed shape (Å), forces (eV/Å, ±0.009) and work on the way back, half of force times distance (eV); atoms in the order of the SMILES, hydrogens last

## O=C(O)CCOC(=O)OCc1ccc(F)cc1

28
positions, displacements, forces, work
O 1.400 -4.895 -1.324 -0.062 -0.039 0.077 2.834 0.541 -2.260 0.185
C 2.156 -4.059 -1.849 -0.012 -0.084 -0.029 -3.780 2.297 2.435 0.109
O 2.945 -4.114 -2.983 -0.044 0.021 -0.110 -1.296 -3.214 2.195 0.126
C 2.061 -2.598 -1.243 -0.192 -0.010 0.010 5.196 1.191 -2.460 0.517
C 1.273 -2.231 -0.049 -0.060 0.200 0.013 -1.379 -13.456 -0.768 1.309
O 1.430 -1.203 0.620 -0.095 -0.055 0.067 1.217 8.214 3.993 0.150
C 0.868 -0.120 0.051 -0.050 0.017 0.118 0.395 -1.556 -2.149 0.150
O 0.291 -0.158 -0.974 0.042 0.062 0.092 -2.857 -1.681 -3.262 0.262
O 1.197 0.962 0.510 0.005 -0.017 -0.094 2.305 4.667 5.482 0.292
C 0.533 2.280 0.172 0.002 0.116 0.067 -5.979 -8.346 -6.893 0.721
C -0.968 2.197 0.649 -0.101 -0.080 0.015 2.588 2.694 -0.088 0.239
C -1.068 2.909 1.943 0.021 0.107 0.036 -3.913 -2.854 -2.850 0.245
C -2.256 2.957 2.522 0.117 0.061 0.096 -2.159 -4.079 -9.442 0.704
C -3.477 2.403 1.470 -0.049 -0.056 -0.175 2.281 7.959 18.176 1.869
F -4.570 2.688 2.159 0.104 0.137 0.023 -1.841 -0.442 -0.514 0.132
C -3.325 1.957 0.403 -0.077 0.021 0.025 2.563 -5.046 -12.867 0.312
C -2.036 1.848 -0.174 -0.082 0.004 -0.052 3.109 0.013 2.049 0.181
H 2.928 -5.129 -3.048 0.057 -0.084 0.127 0.401 1.768 -0.769 0.112
H 1.856 -1.851 -2.089 -0.139 0.026 -0.051 0.424 -1.133 0.968 0.069
H 3.178 -2.466 -0.943 -0.109 -0.072 0.025 -1.387 0.317 -0.754 -0.055
H 1.558 -3.186 0.855 -0.015 -0.036 0.141 -0.993 2.284 -2.763 0.228
H 0.298 -2.499 -0.418 0.006 0.049 -0.066 -1.221 0.455 0.821 0.020
H 0.523 2.095 -1.062 -0.020 -0.049 -0.081 0.210 1.522 3.115 0.166
H 1.218 2.817 0.565 0.065 -0.161 0.098 3.710 4.669 2.498 0.133
H -0.321 3.206 2.494 -0.072 0.067 -0.006 4.579 1.482 2.116 0.122
H -2.630 3.284 3.332 -0.066 -0.017 -0.076 -2.077 2.471 5.840 0.174
H -4.096 1.712 -0.207 0.008 0.104 -0.015 -2.466 -0.806 -1.592 0.040
H -1.775 1.363 -1.099 0.009 -0.060 0.004 -0.462 0.069 -0.256 0.005

Sum of the work: 8.516 eV. Energy above the relaxed shape: 8.571 eV

## O=[N+]([O-])/C(=C/c1ccccc1)C1CC1

25
positions, displacements, forces, work
O -4.074 -0.623 -1.197 -0.289 -0.216 0.066 4.979 3.717 -1.152 1.159
N -2.823 0.314 -1.483 0.000 0.000 0.000 -3.322 -1.691 0.153 0.000
O -2.820 1.241 -2.280 0.000 0.000 0.000 -0.696 -1.686 1.110 0.000
C -1.585 0.003 -0.726 0.000 0.000 0.000 -1.031 -0.487 0.076 0.000
C -0.460 0.553 -1.203 0.000 0.000 0.000 0.073 0.103 -0.106 0.000
C 0.908 0.341 -0.728 0.000 0.000 0.000 -0.038 0.027 -0.006 0.000
C 1.833 1.376 -0.904 0.000 0.000 0.000 -0.031 0.015 -0.017 0.000
C 3.146 1.236 -0.478 0.000 0.000 0.000 0.011 0.006 0.000 0.000
C 3.562 0.046 0.110 0.000 0.000 0.000 0.005 -0.011 0.009 0.000
C 2.659 -1.001 0.262 0.000 0.000 0.000 0.014 0.014 -0.007 0.000
C 1.342 -0.857 -0.151 0.000 0.000 0.000 -0.034 -0.038 0.014 0.000
C -1.804 -0.856 0.452 0.000 0.000 0.000 -0.046 -0.022 0.000 0.000
C -2.595 -0.285 1.599 0.000 0.000 0.000 0.034 0.006 -0.019 0.000
C -1.122 -0.512 1.747 0.000 0.000 0.000 0.032 0.028 0.040 0.000
H -0.583 1.239 -2.031 0.000 0.000 0.000 0.067 0.015 -0.031 0.000
H 1.511 2.298 -1.373 0.000 0.000 0.000 0.007 -0.005 0.005 0.000
H 3.845 2.050 -0.611 0.000 0.000 0.000 0.002 0.002 -0.001 0.000
H 4.587 -0.069 0.435 0.000 0.000 0.000 -0.021 0.003 -0.007 0.000
H 2.984 -1.935 0.699 0.000 0.000 0.000 -0.004 -0.007 -0.001 0.000
H 0.651 -1.680 -0.044 0.000 0.000 0.000 0.007 0.011 0.002 0.000
H -1.977 -1.903 0.246 0.000 0.000 0.000 -0.016 0.023 -0.026 0.000
H -3.280 -0.949 2.102 0.000 0.000 0.000 0.002 0.003 -0.030 0.000
H -2.935 0.736 1.502 0.000 0.000 0.000 -0.002 -0.024 -0.010 0.000
H -0.787 -1.334 2.363 0.000 0.000 0.000 0.010 -0.001 -0.009 0.000
H -0.478 0.354 1.755 0.000 0.000 0.000 0.000 0.000 0.015 0.000

Sum of the work: 1.159 eV. Energy above the relaxed shape: 1.833 eV